Computed geometry of C#CC[N@@]1C[C@@H]1OC, C6H9NO (isolated molecules, Å, at the energy minimum)

17
C6H9NO
H -1.7311 3.5365 0.8303
C -0.1868 -0.3614 -0.7588
C -1.4256 -0.8380 -0.1278
H 1.0033 0.4748 1.8155
H -1.7523 -1.8460 -0.3330
O 0.4697 -1.1920 -1.6398
C -0.7136 1.5742 1.3360
H 2.3227 -1.6997 -2.2699
N -0.1703 -0.7555 0.6350
C -1.2580 2.6143 1.0611
C -0.0585 0.2956 1.6450
H -0.0872 0.7006 -0.9705
C 1.8732 -1.0265 -1.5470
H 2.2214 -1.2789 -0.5439
H -0.4735 -0.0960 2.5734
H 2.1611 0.0020 -1.7827
H -2.1945 -0.1041 0.0773

Rotational constants (GHz): 4.046, 1.231, 1.184